# Computed conformers of C=CO[C@@H](C=C)c1ccc(F)cc1 (gas phase, atoms numbered as in the SMILES, hydrogens last, ±0.004 eV)

conformer: shape | energy above the lowest (eV)
1: C1-C2-O3-C4 3°; C2-O3-C4-C5 162°; O3-C4-C5-C6 130°; O3-C4-C7-C8 -36° | 0.000
2: C1-C2-O3-C4 2°; C2-O3-C4-C5 165°; O3-C4-C5-C6 0°; O3-C4-C7-C8 142° | 0.009
3: C1-C2-O3-C4 -7°; C2-O3-C4-C5 81°; O3-C4-C5-C6 6°; O3-C4-C7-C8 114° | 0.041
4: C1-C2-O3-C4 171°; C2-O3-C4-C5 167°; O3-C4-C5-C6 133°; O3-C4-C7-C8 143° | 0.054